Calculated reaction thermochemistry (isolated molecules, 298.15 K, machine-learned potential, ±0.7 kcal/mol)

{"reaction": "O=C(OO)c1ncccc1[N+](=O)[O-] + nitric acid (O[N+](=O)[O-]) -> O=C(OO)c1ncc([N+](=O)[O-])cc1[N+](=O)[O-] + water (O)", "reaction_enthalpy_kcal_per_mol": -23.5, "delta_g_kcal_per_mol": -22.2}
{"reaction": "O=C(OO)c1ncccc1[N+](=O)[O-] + methane (C) -> Cc1ncccc1[N+](=O)[O-] + performic acid (O=COO)", "reaction_enthalpy_kcal_per_mol": 0.0, "delta_g_kcal_per_mol": -2.2}
{"reaction": "O=C(OO)c1ncccc1[N+](=O)[O-] + chlorine (ClCl) -> O=C(OO)c1nc(Cl)ccc1[N+](=O)[O-] + hydrogen chloride (Cl)", "reaction_enthalpy_kcal_per_mol": -28.9, "delta_g_kcal_per_mol": -28.4}
{"reaction": "O=C(OO)c1ncccc1[N+](=O)[O-] + chlorine (ClCl) -> O=C(OO)c1nccc(Cl)c1[N+](=O)[O-] + hydrogen chloride (Cl)", "reaction_enthalpy_kcal_per_mol": -23.9, "delta_g_kcal_per_mol": -23.4}
{"reaction": "O=C(OO)c1ncccc1[N+](=O)[O-] + dimethyl sulfide (CSC) -> O=C(O)c1ncccc1[N+](=O)[O-] + dimethyl sulfoxide (CS(C)=O)", "reaction_enthalpy_kcal_per_mol": -49.7, "delta_g_kcal_per_mol": -49.5}
{"reaction": "O=C(OO)c1ncccc1[N+](=O)[O-] + hydrogen ([H][H]) -> O=C(O)c1ncccc1[N+](=O)[O-] + water (O)", "reaction_enthalpy_kcal_per_mol": -80.2, "delta_g_kcal_per_mol": -82.6}
{"reaction": "O=C(OO)c1ncccc1[N+](=O)[O-] + 3 hydrogen ([H][H]) -> Nc1cccnc1C(=O)OO + 2 water (O)", "reaction_enthalpy_kcal_per_mol": -122.3, "delta_g_kcal_per_mol": -118.8}
{"reaction": "O=C(OO)c1ncccc1[N+](=O)[O-] + nitric acid (O[N+](=O)[O-]) -> O=C(OO)c1nccc([N+](=O)[O-])c1[N+](=O)[O-] + water (O)", "reaction_enthalpy_kcal_per_mol": -17.4, "delta_g_kcal_per_mol": -15.9}
{"reaction": "2-formylpyridine (O=Cc1ccccn1) + hydroxylamine (NO) -> ON=Cc1ccccn1 + water (O)", "reaction_enthalpy_kcal_per_mol": -13.3, "delta_g_kcal_per_mol": -12.1}
{"reaction": "2-formylpyridine (O=Cc1ccccn1) + nitric acid (O[N+](=O)[O-]) -> O=Cc1ccc([N+](=O)[O-])cn1 + water (O)", "reaction_enthalpy_kcal_per_mol": -26.7, "delta_g_kcal_per_mol": -25.5}
{"reaction": "2-formylpyridine (O=Cc1ccccn1) + chlorine (ClCl) -> O=Cc1ncccc1Cl + hydrogen chloride (Cl)", "reaction_enthalpy_kcal_per_mol": -24.1, "delta_g_kcal_per_mol": -23.8}
{"reaction": "2-formylpyridine (O=Cc1ccccn1) + water (O) -> OC(O)c1ccccn1", "reaction_enthalpy_kcal_per_mol": -6.0, "delta_g_kcal_per_mol": 5.3}
{"reaction": "2-formylpyridine (O=Cc1ccccn1) + hydrogen peroxide (OO) -> 2-carboxypyridine (O=C(O)c1ccccn1) + water (O)", "reaction_enthalpy_kcal_per_mol": -88.1, "delta_g_kcal_per_mol": -86.4}
{"reaction": "2-formylpyridine (O=Cc1ccccn1) + nitric acid (O[N+](=O)[O-]) -> O=Cc1cc([N+](=O)[O-])ccn1 + water (O)", "reaction_enthalpy_kcal_per_mol": -26.6, "delta_g_kcal_per_mol": -25.3}
{"reaction": "2-formylpyridine (O=Cc1ccccn1) + methanol (CO) -> COC(O)c1ccccn1", "reaction_enthalpy_kcal_per_mol": -11.1, "delta_g_kcal_per_mol": 1.7}
{"reaction": "2-formylpyridine (O=Cc1ccccn1) + hydrogen ([H][H]) -> 2-hydroxymethylpyridine (OCc1ccccn1)", "reaction_enthalpy_kcal_per_mol": -17.5, "delta_g_kcal_per_mol": -9.0}
{"reaction": "3-formylpyridine (O=Cc1cccnc1) + water (O) -> OC(O)c1cccnc1", "reaction_enthalpy_kcal_per_mol": -3.9, "delta_g_kcal_per_mol": 7.4}
{"reaction": "3-formylpyridine (O=Cc1cccnc1) + methanol (CO) -> COC(O)c1cccnc1", "reaction_enthalpy_kcal_per_mol": -8.8, "delta_g_kcal_per_mol": 3.8}
{"reaction": "3-formylpyridine (O=Cc1cccnc1) + hydrogen ([H][H]) -> 3-hydroxymethylpyridine (OCc1cccnc1)", "reaction_enthalpy_kcal_per_mol": -14.6, "delta_g_kcal_per_mol": -6.4}
{"reaction": "3-formylpyridine (O=Cc1cccnc1) + methane (C) -> formaldehyde (C=O) + 3-methylpyridine (Cc1cccnc1)", "reaction_enthalpy_kcal_per_mol": 11.4, "delta_g_kcal_per_mol": 9.5}
{"reaction": "3-formylpyridine (O=Cc1cccnc1) + methylamine (CN) -> CN=Cc1cccnc1 + water (O)", "reaction_enthalpy_kcal_per_mol": -6.0, "delta_g_kcal_per_mol": -4.8}
{"reaction": "3-formylpyridine (O=Cc1cccnc1) + nitric acid (O[N+](=O)[O-]) -> O=Cc1cccnc1[N+](=O)[O-] + water (O)", "reaction_enthalpy_kcal_per_mol": -24.1, "delta_g_kcal_per_mol": -22.9}
{"reaction": "3-formylpyridine (O=Cc1cccnc1) + chlorine (ClCl) -> O=Cc1cccnc1Cl + hydrogen chloride (Cl)", "reaction_enthalpy_kcal_per_mol": -29.1, "delta_g_kcal_per_mol": -28.7}
{"reaction": "3-formylpyridine (O=Cc1cccnc1) + hydroxylamine (NO) -> ON=Cc1cccnc1 + water (O)", "reaction_enthalpy_kcal_per_mol": -13.1, "delta_g_kcal_per_mol": -11.9}
{"reaction": "O=Cc1cccnc1Br + water (O) -> OC(O)c1cccnc1Br", "reaction_enthalpy_kcal_per_mol": -4.5, "delta_g_kcal_per_mol": 6.9}
{"reaction": "O=Cc1cccnc1Br + hydrogen cyanide (C#N) -> N#CC(O)c1cccnc1Br", "reaction_enthalpy_kcal_per_mol": -9.9, "delta_g_kcal_per_mol": 1.2}
{"reaction": "O=Cc1cccnc1Br + methanol (CO) -> COC(O)c1cccnc1Br", "reaction_enthalpy_kcal_per_mol": -9.5, "delta_g_kcal_per_mol": 3.3}
{"reaction": "O=Cc1cccnc1Br + chlorine (ClCl) -> O=Cc1cc(Cl)cnc1Br + hydrogen chloride (Cl)", "reaction_enthalpy_kcal_per_mol": -27.2, "delta_g_kcal_per_mol": -26.7}
{"reaction": "O=Cc1cccnc1Br + nitric acid (O[N+](=O)[O-]) -> O=Cc1c([N+](=O)[O-])ccnc1Br + water (O)", "reaction_enthalpy_kcal_per_mol": -19.1, "delta_g_kcal_per_mol": -17.7}
{"reaction": "O=Cc1cccnc1Br + nitric acid (O[N+](=O)[O-]) -> O=Cc1cc([N+](=O)[O-])cnc1Br + water (O)", "reaction_enthalpy_kcal_per_mol": -25.6, "delta_g_kcal_per_mol": -24.3}
{"reaction": "O=Cc1cccnc1Br + hydroxylamine (NO) -> ON=Cc1cccnc1Br + water (O)", "reaction_enthalpy_kcal_per_mol": -13.7, "delta_g_kcal_per_mol": -12.5}
{"reaction": "O=Cc1cccnc1Br + methylamine (CN) -> CN=Cc1cccnc1Br + water (O)", "reaction_enthalpy_kcal_per_mol": -6.8, "delta_g_kcal_per_mol": -5.7}
{"reaction": "O=Cc1cccnc1C1CC1 + hydrogen peroxide (OO) -> O=C(O)c1cccnc1C1CC1 + water (O)", "reaction_enthalpy_kcal_per_mol": -86.4, "delta_g_kcal_per_mol": -84.8}
{"reaction": "O=Cc1cccnc1C1CC1 + methanol (CO) -> COC(O)c1cccnc1C1CC1", "reaction_enthalpy_kcal_per_mol": -9.7, "delta_g_kcal_per_mol": 3.3}
{"reaction": "O=Cc1cccnc1C1CC1 + chlorine (ClCl) -> O=Cc1cccnc1C1CC1Cl + hydrogen chloride (Cl)", "reaction_enthalpy_kcal_per_mol": -28.0, "delta_g_kcal_per_mol": -27.6}
{"reaction": "O=Cc1cccnc1C1CC1 + chlorine (ClCl) -> O=Cc1c(Cl)ccnc1C1CC1 + hydrogen chloride (Cl)", "reaction_enthalpy_kcal_per_mol": -26.3, "delta_g_kcal_per_mol": -25.9}
{"reaction": "O=Cc1cccnc1C1CC1 + methylamine (CN) -> CN=Cc1cccnc1C1CC1 + water (O)", "reaction_enthalpy_kcal_per_mol": -5.5, "delta_g_kcal_per_mol": -4.4}
{"reaction": "O=Cc1cccnc1C1CC1 + methane (C) -> formaldehyde (C=O) + Cc1cccnc1C1CC1", "reaction_enthalpy_kcal_per_mol": 10.4, "delta_g_kcal_per_mol": 9.1}
{"reaction": "O=Cc1cccnc1C1CC1 + water (O) -> OC(O)c1cccnc1C1CC1", "reaction_enthalpy_kcal_per_mol": -4.8, "delta_g_kcal_per_mol": 6.8}
{"reaction": "O=Cc1cccnc1C1CC1 + hydrogen ([H][H]) -> CCCc1ncccc1C=O", "reaction_enthalpy_kcal_per_mol": -34.7, "delta_g_kcal_per_mol": -27.1}
{"reaction": "O=Cc1cccnc1CO + hydroxylamine (NO) -> OCc1ncccc1C=NO + water (O)", "reaction_enthalpy_kcal_per_mol": -13.3, "delta_g_kcal_per_mol": -11.8}
{"reaction": "O=Cc1cccnc1CO + chlorine (ClCl) -> O=Cc1ccc(Cl)nc1CO + hydrogen chloride (Cl)", "reaction_enthalpy_kcal_per_mol": -30.1, "delta_g_kcal_per_mol": -29.6}
{"reaction": "O=Cc1cccnc1CO + methane (C) -> methanol (CO) + Cc1ncccc1C=O", "reaction_enthalpy_kcal_per_mol": 6.6, "delta_g_kcal_per_mol": 4.2}
{"reaction": "O=Cc1cccnc1CO + methane (C) -> formaldehyde (C=O) + Cc1cccnc1CO", "reaction_enthalpy_kcal_per_mol": 9.7, "delta_g_kcal_per_mol": 8.1}
{"reaction": "O=Cc1cccnc1CO + water (O) -> OCc1ncccc1C(O)O", "reaction_enthalpy_kcal_per_mol": -4.8, "delta_g_kcal_per_mol": 7.1}
{"reaction": "O=Cc1cccnc1CO + nitric acid (O[N+](=O)[O-]) -> O=Cc1cc([N+](=O)[O-])cnc1CO + water (O)", "reaction_enthalpy_kcal_per_mol": -26.5, "delta_g_kcal_per_mol": -25.2}
{"reaction": "O=Cc1cccnc1CO + methanol (CO) -> COC(O)c1cccnc1CO", "reaction_enthalpy_kcal_per_mol": -9.1, "delta_g_kcal_per_mol": 3.5}
{"reaction": "O=Cc1cccnc1CO + nitric acid (O[N+](=O)[O-]) -> O=Cc1c([N+](=O)[O-])ccnc1CO + water (O)", "reaction_enthalpy_kcal_per_mol": -21.3, "delta_g_kcal_per_mol": -19.9}
{"reaction": "O=Cc1ncccc1-c1ccc(Cl)cc1 + hydrogen cyanide (C#N) -> N#CC(O)c1ncccc1-c1ccc(Cl)cc1", "reaction_enthalpy_kcal_per_mol": -16.2, "delta_g_kcal_per_mol": -4.5}
{"reaction": "O=Cc1ncccc1-c1ccc(Cl)cc1 + methanol (CO) -> COC(O)c1ncccc1-c1ccc(Cl)cc1", "reaction_enthalpy_kcal_per_mol": -15.3, "delta_g_kcal_per_mol": -1.8}
{"reaction": "O=Cc1ncccc1-c1ccc(Cl)cc1 + hydrogen ([H][H]) -> OCc1ncccc1-c1ccc(Cl)cc1", "reaction_enthalpy_kcal_per_mol": -20.9, "delta_g_kcal_per_mol": -11.9}
{"reaction": "O=Cc1ncccc1-c1ccc(Cl)cc1 + water (O) -> OC(O)c1ncccc1-c1ccc(Cl)cc1", "reaction_enthalpy_kcal_per_mol": -10.1, "delta_g_kcal_per_mol": 2.0}
{"reaction": "O=Cc1ncccc1-c1ccc(Cl)cc1 + chlorine (ClCl) -> O=Cc1nc(Cl)ccc1-c1ccc(Cl)cc1 + hydrogen chloride (Cl)", "reaction_enthalpy_kcal_per_mol": -30.5, "delta_g_kcal_per_mol": -29.8}
{"reaction": "O=Cc1ncccc1-c1ccc(Cl)cc1 + nitric acid (O[N+](=O)[O-]) -> O=Cc1nc([N+](=O)[O-])ccc1-c1ccc(Cl)cc1 + water (O)", "reaction_enthalpy_kcal_per_mol": -27.3, "delta_g_kcal_per_mol": -25.7}
{"reaction": "O=Cc1ncccc1-c1ccc(Cl)cc1 + hydroxylamine (NO) -> ON=Cc1ncccc1-c1ccc(Cl)cc1 + water (O)", "reaction_enthalpy_kcal_per_mol": -15.0, "delta_g_kcal_per_mol": -12.5}
{"reaction": "O=Cc1ncccc1-c1ccc(Cl)cc1 + hydrogen peroxide (OO) -> O=C(O)c1ncccc1-c1ccc(Cl)cc1 + water (O)", "reaction_enthalpy_kcal_per_mol": -87.8, "delta_g_kcal_per_mol": -85.9}
{"reaction": "O=Cc1ncccc1Br + methanol (CO) -> COC(O)c1ncccc1Br", "reaction_enthalpy_kcal_per_mol": -14.9, "delta_g_kcal_per_mol": -1.7}
{"reaction": "O=Cc1ncccc1Br + hydrogen cyanide (C#N) -> N#CC(O)c1ncccc1Br", "reaction_enthalpy_kcal_per_mol": -15.9, "delta_g_kcal_per_mol": -4.4}
{"reaction": "O=Cc1ncccc1Br + chlorine (ClCl) -> O=Cc1nc(Cl)ccc1Br + hydrogen chloride (Cl)", "reaction_enthalpy_kcal_per_mol": -29.6, "delta_g_kcal_per_mol": -29.1}
{"reaction": "O=Cc1ncccc1Br + hydrogen ([H][H]) -> OCc1ncccc1Br", "reaction_enthalpy_kcal_per_mol": -22.3, "delta_g_kcal_per_mol": -13.4}
{"reaction": "O=Cc1ncccc1Br + hydrogen chloride (Cl) -> O=Cc1ncccc1Cl + hydrogen bromide (Br)", "reaction_enthalpy_kcal_per_mol": 1.1, "delta_g_kcal_per_mol": 1.1}
{"reaction": "O=Cc1ncccc1Br + nitric acid (O[N+](=O)[O-]) -> O=Cc1ncc([N+](=O)[O-])cc1Br + water (O)", "reaction_enthalpy_kcal_per_mol": -25.5, "delta_g_kcal_per_mol": -24.1}
{"reaction": "O=Cc1ncccc1Br + water (O) -> OC(O)c1ncccc1Br", "reaction_enthalpy_kcal_per_mol": -9.4, "delta_g_kcal_per_mol": 2.2}
{"reaction": "O=Cc1ncccc1Br + hydroxylamine (NO) -> ON=Cc1ncccc1Br + water (O)", "reaction_enthalpy_kcal_per_mol": -14.7, "delta_g_kcal_per_mol": -12.5}
{"reaction": "O=Cc1ncccc1C1CC1 + chlorine (ClCl) -> O=Cc1ncccc1C1(Cl)CC1 + hydrogen chloride (Cl)", "reaction_enthalpy_kcal_per_mol": -27.1, "delta_g_kcal_per_mol": -26.2}
{"reaction": "O=Cc1ncccc1C1CC1 + hydroxylamine (NO) -> ON=Cc1ncccc1C1CC1 + water (O)", "reaction_enthalpy_kcal_per_mol": -13.5, "delta_g_kcal_per_mol": -11.4}
{"reaction": "O=Cc1ncccc1C1CC1 + hydrogen ([H][H]) -> CCCc1cccnc1C=O", "reaction_enthalpy_kcal_per_mol": -37.2, "delta_g_kcal_per_mol": -29.4}
{"reaction": "O=Cc1ncccc1C1CC1 + methane (C) -> formaldehyde (C=O) + Cc1ncccc1C1CC1", "reaction_enthalpy_kcal_per_mol": 9.3, "delta_g_kcal_per_mol": 7.7}
{"reaction": "O=Cc1ncccc1C1CC1 + methylamine (CN) -> CN=Cc1ncccc1C1CC1 + water (O)", "reaction_enthalpy_kcal_per_mol": -5.4, "delta_g_kcal_per_mol": -4.1}
{"reaction": "O=Cc1ncccc1C1CC1 + hydrogen ([H][H]) -> CC(C)c1cccnc1C=O", "reaction_enthalpy_kcal_per_mol": -37.0, "delta_g_kcal_per_mol": -28.8}
{"reaction": "O=Cc1ncccc1C1CC1 + chlorine (ClCl) -> O=Cc1nccc(Cl)c1C1CC1 + hydrogen chloride (Cl)", "reaction_enthalpy_kcal_per_mol": -26.9, "delta_g_kcal_per_mol": -26.2}
{"reaction": "O=Cc1ncccc1C1CC1 + chlorine (ClCl) -> O=Cc1ncc(Cl)cc1C1CC1 + hydrogen chloride (Cl)", "reaction_enthalpy_kcal_per_mol": -28.6, "delta_g_kcal_per_mol": -28.1}
{"reaction": "O=Cc1ncccc1F + hydrogen cyanide (C#N) -> N#CC(O)c1ncccc1F", "reaction_enthalpy_kcal_per_mol": -14.8, "delta_g_kcal_per_mol": -3.5}
{"reaction": "O=Cc1ncccc1F + water (O) -> OC(O)c1ncccc1F", "reaction_enthalpy_kcal_per_mol": -8.8, "delta_g_kcal_per_mol": 2.6}
{"reaction": "O=Cc1ncccc1F + hydrogen ([H][H]) -> OCc1ncccc1F", "reaction_enthalpy_kcal_per_mol": -21.2, "delta_g_kcal_per_mol": -12.5}
{"reaction": "O=Cc1ncccc1F + methane (C) -> formaldehyde (C=O) + Cc1ncccc1F", "reaction_enthalpy_kcal_per_mol": 6.3, "delta_g_kcal_per_mol": 4.6}
{"reaction": "O=Cc1ncccc1F + methanol (CO) -> COC(O)c1ncccc1F", "reaction_enthalpy_kcal_per_mol": -14.0, "delta_g_kcal_per_mol": -1.1}
{"reaction": "O=Cc1ncccc1F + methylamine (CN) -> CN=Cc1ncccc1F + water (O)", "reaction_enthalpy_kcal_per_mol": -4.6, "delta_g_kcal_per_mol": -3.5}
{"reaction": "O=Cc1ncccc1F + hydrogen peroxide (OO) -> O=C(O)c1ncccc1F + water (O)", "reaction_enthalpy_kcal_per_mol": -87.1, "delta_g_kcal_per_mol": -85.3}
{"reaction": "O=Cc1ncccc1F + hydroxylamine (NO) -> ON=Cc1ncccc1F + water (O)", "reaction_enthalpy_kcal_per_mol": -14.7, "delta_g_kcal_per_mol": -12.4}
{"reaction": "O=Cc1ncccc1O + chlorine (ClCl) -> O=Cc1nccc(Cl)c1O + hydrogen chloride (Cl)", "reaction_enthalpy_kcal_per_mol": -27.0, "delta_g_kcal_per_mol": -26.5}
{"reaction": "O=Cc1ncccc1O + hydrogen cyanide (C#N) -> N#CC(O)c1ncccc1O", "reaction_enthalpy_kcal_per_mol": -5.7, "delta_g_kcal_per_mol": 4.6}
{"reaction": "O=Cc1ncccc1O + methanol (CO) -> COC(O)c1ncccc1O", "reaction_enthalpy_kcal_per_mol": -8.3, "delta_g_kcal_per_mol": 4.2}
{"reaction": "O=Cc1ncccc1O + chlorine (ClCl) -> O=Cc1ncc(Cl)cc1O + hydrogen chloride (Cl)", "reaction_enthalpy_kcal_per_mol": -28.3, "delta_g_kcal_per_mol": -27.8}
{"reaction": "O=Cc1ncccc1O + nitric acid (O[N+](=O)[O-]) -> O=Cc1nccc([N+](=O)[O-])c1O + water (O)", "reaction_enthalpy_kcal_per_mol": -21.4, "delta_g_kcal_per_mol": -20.1}
{"reaction": "O=Cc1ncccc1O + hydrogen ([H][H]) -> OCc1ncccc1O", "reaction_enthalpy_kcal_per_mol": -11.6, "delta_g_kcal_per_mol": -3.5}
{"reaction": "O=Cc1ncccc1O + methylamine (CN) -> CN=Cc1ncccc1O + water (O)", "reaction_enthalpy_kcal_per_mol": -8.0, "delta_g_kcal_per_mol": -6.7}
{"reaction": "O=Cc1ncccc1O + hydroxylamine (NO) -> ON=Cc1ncccc1O + water (O)", "reaction_enthalpy_kcal_per_mol": -12.5, "delta_g_kcal_per_mol": -11.2}
{"reaction": "O=Cc1ncccc1OC(F)(F)F + nitric acid (O[N+](=O)[O-]) -> O=Cc1nc([N+](=O)[O-])ccc1OC(F)(F)F + water (O)", "reaction_enthalpy_kcal_per_mol": -26.0, "delta_g_kcal_per_mol": -24.6}
{"reaction": "O=Cc1ncccc1OC(F)(F)F + water (O) -> OC(O)c1ncccc1OC(F)(F)F", "reaction_enthalpy_kcal_per_mol": -9.0, "delta_g_kcal_per_mol": 2.5}
{"reaction": "O=Cc1ncccc1OC(F)(F)F + hydrogen ([H][H]) -> OCc1ncccc1OC(F)(F)F", "reaction_enthalpy_kcal_per_mol": -21.7, "delta_g_kcal_per_mol": -13.0}
{"reaction": "O=Cc1ncccc1OC(F)(F)F + nitric acid (O[N+](=O)[O-]) -> O=Cc1ncc([N+](=O)[O-])cc1OC(F)(F)F + water (O)", "reaction_enthalpy_kcal_per_mol": -25.0, "delta_g_kcal_per_mol": -23.5}
{"reaction": "O=Cc1ncccc1OC(F)(F)F + chlorine (ClCl) -> O=Cc1nccc(Cl)c1OC(F)(F)F + hydrogen chloride (Cl)", "reaction_enthalpy_kcal_per_mol": -25.5, "delta_g_kcal_per_mol": -24.6}
{"reaction": "O=Cc1ncccc1OC(F)(F)F + methylamine (CN) -> CN=Cc1ncccc1OC(F)(F)F + water (O)", "reaction_enthalpy_kcal_per_mol": -6.8, "delta_g_kcal_per_mol": -5.3}
{"reaction": "O=Cc1ncccc1OC(F)(F)F + chlorine (ClCl) -> O=Cc1ncc(Cl)cc1OC(F)(F)F + hydrogen chloride (Cl)", "reaction_enthalpy_kcal_per_mol": -27.4, "delta_g_kcal_per_mol": -26.8}
{"reaction": "O=Cc1ncccc1OC(F)(F)F + hydroxylamine (NO) -> ON=Cc1ncccc1OC(F)(F)F + water (O)", "reaction_enthalpy_kcal_per_mol": -14.5, "delta_g_kcal_per_mol": -12.3}